## Vibrations, computed (isolated molecules, harmonic)

### C[S@@](=O)[C@H](CN)Cc1ccc([N+](=O)[O-])cc1, C10H14N2O3S

Vibrational wavenumbers, cm⁻¹: 25, 32, 46, 51, 65, 138, 157, 177, 197, 215, 250, 261, 281, 324, 341, 358, 372, 406, 419, 440, 510, 529, 613, 628, 641, 673, 704, 716, 769, 819, 853, 856, 874, 881, 902, 936, 950, 956, 985, 1002, 1018, 1037, 1075, 1089, 1121, 1134, 1138, 1173, 1191, 1197, 1233, 1257, 1314, 1330, 1338, 1350, 1351, 1376, 1386, 1432, 1450, 1454, 1473, 1489, 1512, 1534, 1584, 1649, 1654, 1656, 3000, 3038, 3049, 3053, 3064, 3121, 3154, 3160, 3176, 3201, 3232, 3234, 3492, 3587
Zero-point energy: 627 kJ/mol
Entropy at 298.15 K (vibrations below 60 cm^-1 counted as 60): 535.5 J/(mol K)
Rotational constants (GHz): 1.371, 0.189, 0.178

### C[S@@](=O)[C@@H](CN)Cc1ccco1, C8H13NO2S

Vibrational wavenumbers, cm⁻¹: 38, 53, 78, 99, 130, 188, 202, 213, 230, 260, 303, 322, 335, 384, 442, 547, 588, 611, 665, 702, 735, 749, 823, 862, 879, 887, 900, 944, 946, 957, 979, 1028, 1055, 1062, 1101, 1105, 1134, 1153, 1178, 1193, 1246, 1254, 1270, 1317, 1330, 1357, 1372, 1423, 1430, 1452, 1462, 1478, 1514, 1550, 1649, 1660, 2984, 3033, 3049, 3074, 3085, 3108, 3150, 3170, 3260, 3271, 3292, 3506, 3591
Zero-point energy: 541 kJ/mol
Entropy at 298.15 K (vibrations below 60 cm^-1 counted as 60): 470.3 J/(mol K)
Rotational constants (GHz): 1.432, 0.551, 0.490

### C[S@@](=O)[C@@H](CN)Cc1ccncc1, C9H14N2OS

Vibrational wavenumbers, cm⁻¹: 27, 50, 67, 84, 158, 169, 194, 236, 247, 275, 303, 326, 355, 381, 386, 424, 511, 570, 606, 677, 680, 706, 761, 815, 855, 859, 890, 893, 936, 946, 967, 981, 1004, 1010, 1013, 1072, 1091, 1093, 1110, 1142, 1167, 1186, 1236, 1246, 1259, 1272, 1314, 1331, 1344, 1370, 1377, 1435, 1447, 1452, 1480, 1492, 1519, 1531, 1610, 1648, 1662, 2980, 3034, 3047, 3068, 3070, 3132, 3153, 3162, 3165, 3172, 3182, 3205, 3488, 3590
Zero-point energy: 590 kJ/mol
Entropy at 298.15 K (vibrations below 60 cm^-1 counted as 60): 479.8 J/(mol K)
Rotational constants (GHz): 1.510, 0.391, 0.338

### C[S@@](=O)C[C@@H](CN)C(F)F, C5H11F2NOS

Vibrational wavenumbers, cm⁻¹: 52, 69, 116, 127, 149, 202, 215, 253, 278, 298, 337, 361, 384, 439, 506, 548, 636, 704, 733, 836, 888, 942, 945, 958, 971, 1063, 1092, 1101, 1106, 1130, 1153, 1179, 1242, 1264, 1313, 1337, 1366, 1369, 1402, 1421, 1442, 1449, 1458, 1474, 1513, 1668, 3034, 3044, 3046, 3057, 3104, 3119, 3123, 3151, 3160, 3489, 3590
Zero-point energy: 445 kJ/mol
Entropy at 298.15 K (vibrations below 60 cm^-1 counted as 60): 443.5 J/(mol K)
Rotational constants (GHz): 1.834, 0.678, 0.543

### C[S@@](=O)C[C@@H](CN)C1CCC1, C8H17NOS

Vibrational wavenumbers, cm⁻¹: 47, 67, 99, 106, 127, 161, 187, 216, 245, 260, 277, 353, 365, 383, 390, 456, 587, 633, 701, 724, 758, 790, 832, 875, 891, 910, 933, 941, 954, 963, 970, 997, 1044, 1070, 1093, 1116, 1122, 1162, 1193, 1204, 1229, 1229, 1259, 1265, 1271, 1281, 1293, 1315, 1335, 1350, 1393, 1402, 1414, 1440, 1456, 1474, 1482, 1490, 1497, 1517, 1655, 2999, 3026, 3030, 3039, 3042, 3044, 3055, 3070, 3092, 3095, 3109, 3118, 3134, 3148, 3159, 3498, 3594
Zero-point energy: 649 kJ/mol
Entropy at 298.15 K (vibrations below 60 cm^-1 counted as 60): 468.4 J/(mol K)
Rotational constants (GHz): 1.679, 0.529, 0.434

### C[S@@](=O)C[C@H](CN)C1CCC1, C8H17NOS

Vibrational wavenumbers, cm⁻¹: 41, 63, 87, 131, 144, 170, 186, 213, 240, 264, 312, 325, 353, 375, 406, 451, 566, 636, 688, 704, 770, 792, 868, 875, 911, 925, 939, 953, 961, 971, 992, 1007, 1034, 1078, 1094, 1119, 1122, 1163, 1190, 1206, 1224, 1252, 1259, 1266, 1270, 1288, 1293, 1304, 1333, 1352, 1375, 1408, 1429, 1441, 1457, 1474, 1482, 1490, 1506, 1517, 1671, 2992, 3012, 3037, 3038, 3043, 3044, 3052, 3069, 3074, 3102, 3106, 3115, 3132, 3149, 3158, 3486, 3584
Zero-point energy: 650 kJ/mol
Entropy at 298.15 K (vibrations below 60 cm^-1 counted as 60): 466.5 J/(mol K)
Rotational constants (GHz): 1.390, 0.622, 0.481